**Bonds broken and formed, computed (isolated molecules, 298.15 K, bond dissociation enthalpies in kJ/mol, from a machine-learned potential, ±1.9 kJ/mol)**

COCC(C)=S + hydrogen chloride (Cl) → chloromethane (CCl) + COCC=S
Broken: C-C in COCC(C)=S 354, Cl-H in hydrogen chloride (Cl) 431
Formed: C-Cl in chloromethane (CCl) 350, C-H in COCC=S 379
ΔH = 785 - 729 = 56 kJ/mol

COCCC(=S)Cl + methane (C) → ethane (CC) + OCCC(=S)Cl
Broken: C-O in COCCC(=S)Cl 354, C-H in methane (C) 438
Formed: C-C in ethane (CC) 377, O-H in OCCC(=S)Cl 441
ΔH = 792 - 818 = -26 kJ/mol